Conformers (computed, gas phase, atoms numbered as in the SMILES, hydrogens last, ±0.4 kJ/mol):

O=C(O[C@H]1CCCSCC1)[C@@H]1CCCC[C@H]1CCC1CCNCC1

conformer: shape | relative energy (kJ/mol)
1: O1-C2-O3-C4 4°; C2-O3-C4-C5 79°; O1-C2-C11-C12 17°; C15-C16-C17-C18 -131°; C16-C17-C18-C19 -60°; C2 on C11 axial; C17 on C16 axial; C18 on C19 equatorial | 0.00
2: O1-C2-O3-C4 0°; C2-O3-C4-C5 -67°; O1-C2-C11-C12 141°; C15-C16-C17-C18 179°; C16-C17-C18-C19 53°; C2 on C11 axial; C17 on C16 axial; C18 on C19 equatorial | 7.97
3: O1-C2-O3-C4 0°; C2-O3-C4-C5 152°; O1-C2-C11-C12 -11°; C15-C16-C17-C18 -62°; C16-C17-C18-C19 -172°; C2 on C11 axial; C17 on C16 axial; C18 on C19 equatorial | 11.49
4: O1-C2-O3-C4 0°; C2-O3-C4-C5 83°; O1-C2-C11-C12 117°; C15-C16-C17-C18 -165°; C16-C17-C18-C19 174° | 16.52
5: O1-C2-O3-C4 1°; C2-O3-C4-C5 85°; O1-C2-C11-C12 136°; C15-C16-C17-C18 -58°; C16-C17-C18-C19 -172° | 16.82

O=C(O[C@H]1CCCSCC1)[C@@H]1CCCC[C@@H]1CCC1CCNCC1

1: O1-C2-O3-C4 3°; C2-O3-C4-C5 151°; O1-C2-C11-C12 51°; C15-C16-C17-C18 174°; C16-C17-C18-C19 176° | 0.00
2: O1-C2-O3-C4 -5°; C2-O3-C4-C5 82°; O1-C2-C11-C12 -155°; C15-C16-C17-C18 147°; C16-C17-C18-C19 173° | 7.13
3: O1-C2-O3-C4 -1°; C2-O3-C4-C5 83°; O1-C2-C11-C12 -129°; C15-C16-C17-C18 -50°; C16-C17-C18-C19 -171° | 7.39
4: O1-C2-O3-C4 -1°; C2-O3-C4-C5 78°; O1-C2-C11-C12 154°; C15-C16-C17-C18 70°; C16-C17-C18-C19 61° | 11.41
5: O1-C2-O3-C4 -2°; C2-O3-C4-C5 84°; O1-C2-C11-C12 -109°; C15-C16-C17-C18 -58°; C16-C17-C18-C19 173° | 11.89

CN1CCC(S(C)(=O)=O)CC1

1: C4-C5-S6-C7 -63°; C1 on N2 equatorial; S6 on C5 equatorial | 0.00
2: C4-C5-S6-C7 177°; C1 on N2 equatorial; S6 on C5 equatorial | 0.81
3: C4-C5-S6-C7 -167°; C1 on N2 equatorial; S6 on C5 axial | 7.93
4: C4-C5-S6-C7 64°; C1 on N2 equatorial; S6 on C5 axial | 16.01
5: C4-C5-S6-C7 -167°; C1 on N2 axial; S6 on C5 axial | 22.03

CC[C@H](CF)N=O

1: C1-C2-C3-C4 -176°; C2-C3-C4-F5 176°; C2-C3-N6-O7 -113° | 0.00
2: C1-C2-C3-C4 -60°; C2-C3-C4-F5 -53°; C2-C3-N6-O7 -1° | 2.60
3: C1-C2-C3-C4 -70°; C2-C3-C4-F5 176°; C2-C3-N6-O7 -108° | 3.21
4: C1-C2-C3-C4 -58°; C2-C3-C4-F5 -42°; C2-C3-N6-O7 -93° | 5.27
5: C1-C2-C3-C4 -169°; C2-C3-C4-F5 66°; C2-C3-N6-O7 119° | 6.20

O=S(=O)(Nc1ccncc1)[C@H]1CSC[C@H]2CCCS[C@H]21

1: O1-S2-N4-C5 -44°; S2-N4-C5-C6 -139°; O1-S2-C11-C12 58°; S2 on C11 equatorial; C16 on C15 equatorial; S19 on C20 axial; C14 on C15 axial; C11 on C20 equatorial | 0.00
2: O1-S2-N4-C5 175°; S2-N4-C5-C6 -154°; O1-S2-C11-C12 -38°; S2 on C11 equatorial; C16 on C15 equatorial; S19 on C20 axial; C14 on C15 axial; C11 on C20 equatorial | 10.76
3: O1-S2-N4-C5 -176°; S2-N4-C5-C6 37°; O1-S2-C11-C12 69°; S2 on C11 equatorial; C16 on C15 equatorial; S19 on C20 axial; C14 on C15 axial; C11 on C20 equatorial | 13.34

O=S(=O)(Nc1ccncc1)[C@H]1CSC[C@@H]2CCCS[C@H]21

1: O1-S2-N4-C5 163°; S2-N4-C5-C6 -27°; O1-S2-C11-C12 35°; S2 on C11 axial; C16 on C15 equatorial; S19 on C20 equatorial; C14 on C15 equatorial; C11 on C20 equatorial | 0.00
2: O1-S2-N4-C5 60°; S2-N4-C5-C6 140°; O1-S2-C11-C12 73° | 5.93
3: O1-S2-N4-C5 -50°; S2-N4-C5-C6 28°; O1-S2-C11-C12 138°; S2 on C11 axial; C16 on C15 equatorial; S19 on C20 equatorial; C14 on C15 equatorial; C11 on C20 equatorial | 6.86
4: O1-S2-N4-C5 -14°; S2-N4-C5-C6 -165°; O1-S2-C11-C12 -92°; S2 on C11 axial; C16 on C15 equatorial; S19 on C20 equatorial; C14 on C15 equatorial; C11 on C20 equatorial | 14.75
5: O1-S2-N4-C5 54°; S2-N4-C5-C6 131°; O1-S2-C11-C12 46° | 16.75